Heats of reaction (calculated, isolated molecules, 298.15 K, ±1 kcal/mol)

reaction: type, heat of reaction (kcal/mol), ΔG (kcal/mol)
COC(=O)c1c(Cc2ccnnn2)cccc1NO + O → CO + O=C(O)c1c(Cc2ccnnn2)cccc1NO: hydrolysis of the C(=O)-O bond, 7.0, 5.5
COC(=O)c1c(Cc2ccnnn2)cccc1NO + ClCl → COC(=O)c1c(NO)cccc1C(Cl)c1ccnnn1 + Cl: chlorination of a saturated carbon, -25.1, -24.5
COC(=O)c1c(Cc2ccnnn2)cccc1NO + C → COC=O + Cc1c(Cc2ccnnn2)cccc1NO: exchange of groups with methane, 9.4, 6.5
COC(=O)c1c(Cc2ccnnn2)cccc1NO + ClCl → COC(=O)c1c(NO)ccc(Cl)c1Cc1ccnnn1 + Cl: chlorination of the aromatic ring, -28.6, -28.0
COC(=O)c1c(Cc2ccnnn2)cccc1NO + ClCl → O=C(OCCl)c1c(Cc2ccnnn2)cccc1NO + Cl: chlorination of a saturated carbon, -26.6, -25.7
COC(=O)c1c(Cc2ccnnn2)cccc1NO + O[N+](=O)[O-] → COC(=O)c1c(NO)ccc([N+](=O)[O-])c1Cc1ccnnn1 + O: nitration of the aromatic ring with nitric acid, -27.3, -25.5
COC(=O)c1c(Cc2ccnnn2)cccc1NO + O[N+](=O)[O-] → COC(=O)c1c(Cc2ccnnn2)ccc([N+](=O)[O-])c1NO + O: nitration of the aromatic ring with nitric acid, -25.6, -23.6
COC(=O)c1c(Cc2ccnnn2)cccc1NO + ClCl → COC(=O)c1c(Cc2ccnnn2)cc(Cl)cc1NO + Cl: chlorination of the aromatic ring, -28.7, -27.9